Calculated geometry (gas phase, Å, at the energy minimum):

27
C11H13NO2
C -1.84 -0.12 1.56
O 0.10 1.57 2.67
H -1.27 -0.39 -3.20
H -2.13 -1.89 -2.89
H 2.72 0.76 2.50
H -1.94 0.17 2.60
H 3.97 0.08 1.41
C -1.29 -1.27 -2.56
O 2.56 0.55 -0.65
C -0.80 0.44 0.80
C -1.52 -0.84 -1.13
H -0.02 -2.82 -2.18
C 3.30 0.92 1.59
C 1.21 2.06 0.63
H 0.83 2.36 -0.34
C -2.55 -1.38 -0.36
H 1.54 2.92 1.20
H -3.23 -2.09 -0.81
H 3.88 1.83 1.74
H 0.75 -1.44 -2.55
C 0.14 1.37 1.47
C 2.39 1.11 0.41
H -3.52 -1.44 1.56
C -2.71 -1.01 0.98
H 0.16 0.49 -1.12
N -0.05 -2.01 -2.79
C -0.66 0.08 -0.53
SMILES: CC(=O)CC(=O)c1cccc(CN)c1

20
C7H9F3O
C -0.83 -1.93 -1.15
C -1.72 1.86 0.62
H 0.89 -0.65 1.73
H -1.22 -0.76 0.56
H -2.16 2.79 0.92
C -0.76 -0.60 -0.42
F -0.26 -2.89 -0.38
C -1.99 1.42 -0.61
F 2.91 1.08 2.02
C 0.65 -0.11 -0.28
H -1.08 1.35 1.31
C 2.77 0.18 0.97
H -2.62 1.97 -1.30
C 1.34 -0.23 0.85
O -1.56 0.27 -1.20
H 1.09 0.32 -1.17
F -0.13 -1.87 -2.31
H 3.41 -0.67 1.19
H 3.12 0.67 0.06
H -1.85 -2.22 -1.39
SMILES: C=CO[C@H](/C=C/CF)C(F)F

20
C7H9F3O
H 2.70 0.71 1.65
H 0.50 -0.24 -0.97
H -1.36 0.76 1.23
F 2.39 -1.22 2.07
O -1.50 0.14 -1.25
C -1.26 -2.18 -0.58
C 0.10 1.82 -1.20
C -1.89 -1.17 -1.18
H 2.15 -0.29 0.31
H 0.41 0.33 2.78
C 0.61 0.26 1.72
H -2.83 -1.30 -1.70
C -0.27 0.46 -0.63
H -1.71 -3.16 -0.64
C 2.01 -0.09 1.37
H -0.35 -2.07 -0.03
F 1.37 2.11 -0.84
F -0.70 2.79 -0.70
C -0.38 0.49 0.86
H 0.02 1.84 -2.29
SMILES: C=CO[C@H](/C=C\CF)C(F)F